**Calculated bond dissociation enthalpies (isolated molecules, 298.15 K, ±2 kJ/mol)**

**C=C(C)CCCCl**

bond: radicals formed, bond dissociation enthalpy (kJ/mol)
C-C: C=[C]CCCCl + [CH3], 414.3
C-C: C=[C]C + [CH2]CCCl, 414.0
C-C: [CH2]C(=C)C + [CH2]CCl, 319.8
C-C: [CH2]CC(=C)C + [CH2]Cl, 373.2
C-Cl: [CH2]CCC(=C)C + [Cl], 357.3
C-H: [CH]=C(C)CCCCl + [H], 468.4
C-H: [CH2]C(=C)CCCCl + [H], 369.1
C-H: C=C(C)[CH]CCCl + [H], 367.0
C-H: C=C(C)C[CH]CCl + [H], 410.4
C-H: C=C(C)CC[CH]Cl + [H], 410.2

**CSC1CCCC(S)C1**

C-S: [CH3] + [S]C1CCCC(S)C1, 306.6
C-S: C[S] + SC1C[CH]CCC1, 303.2
C-S: CSC1C[CH]CCC1 + [SH], 313.3
C-H: [CH2]SC1CCCC(S)C1 + [H], 391.1
C-H: CS[C]1CCCC(S)C1 + [H], 386.5
C-H: CSC1[CH]CCC(S)C1 + [H], 411.3
C-H: CSC1C[CH]CC(S)C1 + [H], 413.9
C-H: CSC1CC[CH]C(S)C1 + [H], 418.2
C-H: CSC1CCC[C](S)C1 + [H], 389.8
S-H: CSC1CCCC([S])C1 + [H], 354.2
C-H: CSC1[CH]C(S)CCC1 + [H], 415.3

**N#CCNC(=O)OCN**

C-C: [C]#N + [CH2]NC(=O)OCN, 454.4
C-N: [CH2]C#N + [NH]C(=O)OCN, 351.4
C-N: N#CC[NH] + NCO[C]=O, 419.4
C-O: N#CCN[C]=O + NC[O], 419.1
C-O: N#CCNC([O])=O + [CH2]N, 374.6
C-N: [CH2]OC(=O)NCC#N + [NH2], 381.6
C-H: N#C[CH]NC(=O)OCN + [H], 352.2
N-H: N#CC[N]C(=O)OCN + [H], 456.8
C-H: N#CCNC(=O)O[CH]N + [H], 408.1
N-H: N#CCNC(=O)OC[NH] + [H], 435.0